Relaxed molecules: calculated positions (Å); atoms in the order of the SMILES, hydrogens last

NCCOCc1ccc(Cl)cc1:

Bonds of each atom but hydrogen, with their lengths:
N1: C2 1.458, H13 1.010, H14 1.012
C2: N1 1.458, C3 1.506, H15 1.096, H16 1.090
C3: C2 1.506, O4 1.419, H17 1.095, H18 1.095
O4: C3 1.419, C5 1.411
C5: O4 1.411, C6 1.509, H19 1.090, H20 1.096
C6: C5 1.509, C7 1.395, C12 1.389
C7: C6 1.395, C8 1.387, H21 1.084
C8: C7 1.387, C9 1.390, H22 1.080
C9: C8 1.390, Cl10 1.732, C11 1.386
Cl10: C9 1.732
C11: C9 1.386, C12 1.392, H23 1.081
C12: C6 1.389, C11 1.392, H24 1.083

Aromatic bonds: C6:C7, C6:C12, C7:C8, C8:C9, C9:C11, C11:C12

atom  x (Å)   y (Å)   z (Å)
N1    -1.060  3.781   0.802
C2    -0.389  2.660   1.450
C3    -0.758  1.378   0.751
O4    -0.249  1.450   -0.572
C5    -0.613  0.334   -1.355
C6    0.047   -0.945  -0.901
C7    1.416   -0.963  -0.636
C8    2.046   -2.127  -0.222
C9    1.294   -3.287  -0.076
Cl10  2.072   -4.744  0.444
C11   -0.068  -3.295  -0.332
C12   -0.684  -2.115  -0.740
H13   -0.788  4.654   1.232
H14   -0.768  3.824   -0.166
H15   0.704   2.743   1.459
H16   -0.727  2.597   2.484
H17   -0.331  0.517   1.276
H18   -1.847  1.270   0.717
H19   -0.302  0.575   -2.372
H20   -1.702  0.206   -1.353
H21   1.989   -0.050  -0.746
H22   3.105   -2.145  -0.013
H23   -0.636  -4.206  -0.207
H24   -1.750  -2.112  -0.930

CC(C)[C@H]1COOO1:

Bonds of each atom but hydrogen, with their lengths:
C1: C2 1.522, H9 1.090, H10 1.088, H11 1.092
C2: C1 1.522, C3 1.525, C4 1.519, H12 1.094
C3: C2 1.525, H13 1.089, H14 1.091, H15 1.091
C4: C2 1.519, C5 1.546, O8 1.431, H16 1.091
C5: C4 1.546, O6 1.416, H17 1.087, H18 1.090
O6: C5 1.416, O7 1.435
O7: O6 1.435, O8 1.444
O8: C4 1.431, O7 1.444

atom  x (Å)   y (Å)   z (Å)
C1    1.117   -0.824  1.427
C2    -0.044  -0.424  0.528
C3    -0.537  -1.621  -0.279
C4    0.364   0.696   -0.413
C5    -0.811  1.259   -1.245
O6    -0.747  2.658   -1.039
O7    -0.318  2.700   0.330
O8    0.849   1.852   0.278
H9    0.809   -1.600  2.127
H10   1.486   0.027   1.995
H11   1.941   -1.220  0.830
H12   -0.862  -0.041  1.146
H13   -0.832  -2.431  0.386
H14   0.257   -1.996  -0.926
H15   -1.396  -1.377  -0.905
H16   1.194   0.379   -1.047
H17   -0.710  1.093   -2.314
H18   -1.760  0.866   -0.879

C=C[C@H]([SiH3])C[C@@H](C=C)c1ccc(N)cc1:

Bonds of each atom but hydrogen, with their lengths:
C1: C2 1.334, H16 1.082, H17 1.080
C2: C1 1.334, C3 1.498, H18 1.088
C3: C2 1.498, Si4 1.880, C5 1.535, H19 1.095
Si4: C3 1.880, H20 1.478, H21 1.477, H22 1.479
C5: C3 1.535, C6 1.540, H23 1.093, H24 1.095
C6: C5 1.540, C7 1.507, C9 1.508, H25 1.095
C7: C6 1.507, C8 1.332, H26 1.087
C8: C7 1.332, H27 1.081, H28 1.081
C9: C6 1.508, C10 1.392, C15 1.396
C10: C9 1.392, C11 1.390, H29 1.084
C11: C10 1.390, C12 1.394, H30 1.084
C12: C11 1.394, N13 1.398, C14 1.397
N13: C12 1.398, H31 1.006, H32 1.007
C14: C12 1.397, C15 1.387, H33 1.082
C15: C9 1.396, C14 1.387, H34 1.082

Double bonds: C1=C2, C7=C8
Aromatic bonds: C9:C10, C9:C15, C10:C11, C11:C12, C12:C14, C14:C15

C3 [C@H]: H19, Si4, C5 anticlockwise seen from C2
C6 [C@@H]: H25, C7, C9 clockwise seen from C5

atom  x (Å)   y (Å)   z (Å)
C1    -1.345  -0.793  2.942
C2    -0.031  -0.834  2.715
C3    0.614   -1.364  1.471
Si4   1.438   -3.012  1.847
C5    1.628   -0.369  0.890
C6    0.985   0.965   0.469
C7    2.059   1.934   0.047
C8    2.092   2.642   -1.081
C9    -0.099  0.763   -0.559
C10   -1.393  1.223   -0.332
C11   -2.408  1.029   -1.261
C12   -2.152  0.360   -2.457
N13   -3.181  0.102   -3.367
C14   -0.857  -0.107  -2.695
C15   0.148   0.095   -1.760
H16   -2.052  -1.134  2.197
H17   -1.741  -0.422  3.876
H18   0.649   -0.477  3.485
H19   -0.164  -1.555  0.725
H20   2.166   -3.497  0.656
H21   0.430   -4.015  2.246
H22   2.406   -2.839  2.952
H23   2.134   -0.810  0.028
H24   2.404   -0.162  1.634
H25   0.509   1.380   1.363
H26   2.871   2.051   0.760
H27   2.910   3.319   -1.283
H28   1.307   2.568   -1.821
H29   -1.614  1.739   0.595
H30   -3.408  1.392   -1.054
H31   -3.941  0.760   -3.326
H32   -2.867  -0.027  -4.315
H33   -0.642  -0.633  -3.616
H34   1.143   -0.271  -1.977

C=CC[C@H]1CC[C@@H](C=O)C1=O:

Bonds of each atom but hydrogen, with their lengths:
C1: C2 1.333, H12 1.080, H13 1.082
C2: C1 1.333, C3 1.496, H14 1.086
C3: C2 1.496, C4 1.523, H15 1.090, H16 1.092
C4: C3 1.523, C5 1.529, C10 1.521, H17 1.098
C5: C4 1.529, C6 1.535, H18 1.093, H19 1.087
C6: C5 1.535, C7 1.523, H20 1.087, H21 1.090
C7: C6 1.523, C8 1.516, C10 1.534, H22 1.092
C8: C7 1.516, O9 1.205, H23 1.101
O9: C8 1.205
C10: C4 1.521, C7 1.534, O11 1.207
O11: C10 1.207

Double bonds: C1=C2, C8=O9, C10=O11

C7 [C@@H]: H22, C8, C10 clockwise seen from C6

atom  x (Å)   y (Å)   z (Å)
C1    2.482   0.730   -2.378
C2    1.305   0.105   -2.372
C3    0.101   0.578   -1.621
C4    -0.327  -0.415  -0.548
C5    0.650   -0.640  0.607
C6    -0.224  -1.182  1.746
C7    -1.510  -0.374  1.636
C8    -1.483  0.924   2.419
O9    -0.562  1.271   3.114
C10   -1.611  0.002   0.152
O11   -2.547  0.575   -0.350
H12   3.324   0.343   -2.933
H13   2.626   1.652   -1.831
H14   1.194   -0.821  -2.929
H15   -0.738  0.729   -2.301
H16   0.315   1.541   -1.153
H17   -0.549  -1.383  -1.016
H18   1.085   0.318   0.904
H19   1.468   -1.306  0.343
H20   0.244   -1.065  2.720
H21   -0.437  -2.239  1.584
H22   -2.425  -0.898  1.919
H23   -2.376  1.556   2.291